## Conformers, calculated (isolated molecules, atoms numbered as in the SMILES, hydrogens last, from a machine-learned potential, ±0.4 kJ/mol)

### CC(=O)c1ccc2occ([C@@H](C)c3cccnc3)c2c1

| conformer | shape | energy above the lowest (kJ/mol) |
| --- | --- | --- |
| 1 | C1-C2-C4-C5 -180°; C9-C10-C11-C12 3°; C10-C11-C13-C14 -50° | 0.00 |
| 2 | C1-C2-C4-C5 -179°; C9-C10-C11-C12 4°; C10-C11-C13-C14 134° | 3.06 |
| 3 | C1-C2-C4-C5 -1°; C9-C10-C11-C12 -1°; C10-C11-C13-C14 128° | 4.40 |
| 4 | C1-C2-C4-C5 180°; C9-C10-C11-C12 107°; C10-C11-C13-C14 61° | 5.58 |
| 5 | C1-C2-C4-C5 178°; C9-C10-C11-C12 104°; C10-C11-C13-C14 -120° | 7.15 |

### CC(=O)c1ccc2sc(/C=N/O)nc2c1F

| conformer | shape | energy above the lowest (kJ/mol) |
| --- | --- | --- |
| 1 | C1-C2-C4-C5 177°; S8-C9-C10-N11 0°; C10-N11-O12-H23 180° | 0.00 |
| 2 | C1-C2-C4-C5 -20°; S8-C9-C10-N11 1°; C10-N11-O12-H23 180° | 15.05 |
| 3 | C1-C2-C4-C5 -179°; S8-C9-C10-N11 -179°; C10-N11-O12-H23 -180° | 18.90 |

### CC(=O)c1cccc(C#N)c1CCO

| conformer | shape | energy above the lowest (kJ/mol) |
| --- | --- | --- |
| 1 | C1-C2-C4-C5 31°; C8-C11-C12-C13 82°; C11-C12-C13-O14 53°; C12-C13-O14-H25 41°; hydrogen bond O14-H···O3 1.94 Å | 0.00 |
| 2 | C1-C2-C4-C5 37°; C8-C11-C12-C13 -97°; C11-C12-C13-O14 -63°; C12-C13-O14-H25 -64° | 5.33 |
| 3 | C1-C2-C4-C5 52°; C8-C11-C12-C13 -86°; C11-C12-C13-O14 -62°; C12-C13-O14-H25 179° | 7.49 |